Enthalpies of homolysis, calculated (isolated molecules, 298.15 K, from a machine-learned potential, ±1.9 kJ/mol):

C=CC1CC1C(=O)OC

bond: radicals formed, enthalpy of homolysis (kJ/mol)
C-C: [CH]=C + COC(=O)C1[CH]C1, 462
C-C: C=CC1[CH]C1 + CO[C]=O, 434
C-O: C=CC1CC1[C]=O + C[O], 420
C-O: C=CC1CC1C([O])=O + [CH3], 367
C-H: [CH]=CC1CC1C(=O)OC + [H], 465
C-H: C=[C]C1CC1C(=O)OC + [H], 447
C-H: C=C[C]1CC1C(=O)OC + [H], 404
C-H: C=CC1[CH]C1C(=O)OC + [H], 464
C-H: C=CC1C[C]1C(=O)OC + [H], 451
C-H: [CH2]OC(=O)C1CC1C=C + [H], 416

C=CC1CC1C(C)(C)C

C-C: [CH]=C + CC(C)(C)C1[CH]C1, 457
C-C: C=CC1[CH]C1 + C[C](C)C, 393
C-C: C=CC1CC1[C](C)C + [CH3], 356
C-H: [CH]=CC1CC1C(C)(C)C + [H], 465
C-H: C=[C]C1CC1C(C)(C)C + [H], 445
C-H: C=C[C]1CC1C(C)(C)C + [H], 393
C-H: C=CC1[CH]C1C(C)(C)C + [H], 452
C-H: C=CC1C[C]1C(C)(C)C + [H], 440
C-H: [CH2]C(C)(C)C1CC1C=C + [H], 426

C=CC1CC1C(F)F

C-C: [CH]=C + FC(F)C1[CH]C1, 459
C-C: C=CC1[CH]C1 + F[CH]F, 431
C-F: C=CC1CC1[CH]F + [F], 497
C-H: [CH]=CC1CC1C(F)F + [H], 465
C-H: C=[C]C1CC1C(F)F + [H], 447
C-H: C=C[C]1CC1C(F)F + [H], 397
C-H: C=CC1[CH]C1C(F)F + [H], 459
C-H: C=CC1C[C]1C(F)F + [H], 453
C-H: C=CC1CC1[C](F)F + [H], 417

C=CC1CC1C(N)=O

C-C: [CH]=C + NC(=O)C1[CH]C1, 466
C-C: C=CC1[CH]C1 + N[C]=O, 412
C-N: C=CC1CC1[C]=O + [NH2], 418
C-H: [CH]=CC1CC1C(N)=O + [H], 470
C-H: C=[C]C1CC1C(N)=O + [H], 451
C-H: C=C[C]1CC1C(N)=O + [H], 409
C-H: C=CC1[CH]C1C(N)=O + [H], 460
C-H: C=CC1C[C]1C(N)=O + [H], 448
N-H: C=CC1CC1C([NH])=O + [H], 472

C=CC1CC1C1CCC1

C-C: [CH]=C + [CH]1CC1C1CCC1, 460
C-C: C=CC1[CH]C1 + [CH]1CCC1, 412
C-H: [CH]=CC1CC1C1CCC1 + [H], 465
C-H: C=[C]C1CC1C1CCC1 + [H], 445
C-H: C=C[C]1CC1C1CCC1 + [H], 397
C-H: C=CC1[CH]C1C1CCC1 + [H], 455
C-H: C=CC1C[C]1C1CCC1 + [H], 441
C-H: C=CC1CC1[C]1CCC1 + [H], 402
C-H: C=CC1CC1C1[CH]CC1 + [H], 421
C-H: C=CC1CC1C1C[CH]C1 + [H], 419

C=CC1CC1C=O

C-C: [CH]=C + O=CC1[CH]C1, 462
C-C: C=CC1[CH]C1 + [CH]=O, 393
C-H: [CH]=CC1CC1C=O + [H], 465
C-H: C=[C]C1CC1C=O + [H], 449
C-H: C=C[C]1CC1C=O + [H], 399
C-H: C=CC1[CH]C1C=O + [H], 459
C-H: C=CC1C[C]1C=O + [H], 435
C-H: C=CC1CC1[C]=O + [H], 375

C=CC1CC1CC

C-C: [CH]=C + CCC1[CH]C1, 460
C-C: C=CC1[CH]C1 + [CH2]C, 405
C-C: [CH2]C1CC1C=C + [CH3], 358
C-H: [CH]=CC1CC1CC + [H], 465
C-H: C=[C]C1CC1CC + [H], 445
C-H: C=C[C]1CC1CC + [H], 398
C-H: C=CC1[CH]C1CC + [H], 455
C-H: C=CC1C[C]1CC + [H], 439
C-H: C=CC1CC1[CH]C + [H], 403
C-H: [CH2]CC1CC1C=C + [H], 425

C=CC1CC1CCl

C-C: [CH]=C + ClCC1[CH]C1, 460
C-C: C=CC1[CH]C1 + [CH2]Cl, 404
C-Cl: [CH2]C1CC1C=C + [Cl], 338
C-H: [CH]=CC1CC1CCl + [H], 468
C-H: C=[C]C1CC1CCl + [H], 447
C-H: C=C[C]1CC1CCl + [H], 398
C-H: C=CC1[CH]C1CCl + [H], 455
C-H: C=CC1C[C]1CCl + [H], 444
C-H: C=CC1CC1[CH]Cl + [H], 397